Bond lengths and angles, calculated (isolated molecules, atoms numbered as in the SMILES, hydrogens last)

**OB(O)/C=C/C=N\C(F)(F)F**

bond,length (Å)
O1-B2,1.356
B2-O3,1.364
B2-C4,1.565
C4=C5,1.344
C5-C6,1.462
C6=N7,1.279
N7-C8,1.419
C8-F9,1.326
C8-F10,1.340
C8-F11,1.340

angle,value (degrees)
O1-B2-O3,118.8
O1-B2-C4,118.1
O3-B2-C4,123.1
B2-C4-C5,122.2
C4-C5-C6,120.2
C5-C6-N7,129.8
C6-N7-C8,118.5
N7-C8-F9,109.6
N7-C8-F10,112.6
N7-C8-F11,112.6
F9-C8-F10,107.2
F9-C8-F11,107.2
F10-C8-F11,107.4

**OB(O)/C=C\C=N\C(F)(F)F**

bond,length (Å)
O1-B2,1.360
B2-O3,1.365
B2-C4,1.567
C4=C5,1.346
C5-C6,1.459
C6=N7,1.278
N7-C8,1.417
C8-F9,1.342
C8-F10,1.331
C8-F11,1.331

angle,value (degrees)
O1-B2-O3,117.5
O1-B2-C4,121.3
O3-B2-C4,121.2
B2-C4-C5,128.5
C4-C5-C6,124.7
C5-C6-N7,118.3
C6-N7-C8,117.6
N7-C8-F9,115.8
N7-C8-F10,109.4
N7-C8-F11,109.4
F9-C8-F10,106.9
F9-C8-F11,106.9
F10-C8-F11,108.1

**OB(O)/C=C/C=N/Oc1ccccc1**

bond,length (Å)
O1-B2,1.360
B2-O3,1.367
B2-C4,1.558
C4=C5,1.345
C5-C6,1.447
C6=N7,1.282
N7-O8,1.391
O8-C9,1.379
C9:C10,1.391
C10:C11,1.387
C11:C12,1.392
C12:C13,1.389
C13:C14,1.393
C14:C9,1.388

angle,value (degrees)
O1-B2-O3,118.2
O1-B2-C4,118.7
O3-B2-C4,123.1
B2-C4-C5,122.2
C4-C5-C6,122.7
C5-C6-N7,119.0
C6-N7-O8,109.5
N7-O8-C9,113.2
O8-C9-C10,114.4
O8-C9-C14,124.3
C10-C9-C14,121.3
C9-C10-C11,119.4
C10-C11-C12,120.4
C11-C12-C13,119.4

**OB(O)/C=C\C=N\Oc1ccccc1**

bond,length (Å)
O1-B2,1.362
B2-O3,1.368
B2-C4,1.560
C4=C5,1.348
C5-C6,1.450
C6=N7,1.284
N7-O8,1.391
O8-C9,1.378
C9:C10,1.388
C10:C11,1.393
C11:C12,1.389
C12:C13,1.392
C13:C14,1.387
C14:C9,1.391

angle,value (degrees)
O1-B2-O3,117.2
O1-B2-C4,121.4
O3-B2-C4,121.4
B2-C4-C5,128.0
C4-C5-C6,125.4
C5-C6-N7,116.7
C6-N7-O8,109.7
N7-O8-C9,113.1
O8-C9-C10,124.3
O8-C9-C14,114.5
C10-C9-C14,121.2
C9-C10-C11,118.6
C10-C11-C12,121.1
C11-C12-C13,119.3

**OB(O)/C=C\C=N\c1ccccc1**

bond,length (Å)
O1-B2,1.368
B2-O3,1.362
B2-C4,1.561
C4=C5,1.348
C5-C6,1.456
C6=N7,1.282
N7-C8,1.410
C8:C9,1.397
C9:C10,1.390
C10:C11,1.391
C11:C12,1.392
C12:C13,1.388
C13:C8,1.396

angle,value (degrees)
O1-B2-O3,117.0
O1-B2-C4,121.2
O3-B2-C4,121.8
B2-C4-C5,128.5
C4-C5-C6,125.6
C5-C6-N7,118.8
C6-N7-C8,117.7
N7-C8-C9,122.8
N7-C8-C13,117.6
C9-C8-C13,119.5
C8-C9-C10,120.0
C9-C10-C11,120.4
C10-C11-C12,119.6
C11-C12-C13,120.3

**OB(O)/N=C/C=C/C1CCC1**

bond,length (Å)
O1-B2,1.363
B2-O3,1.365
B2-N4,1.455
N4=C5,1.276
C5-C6,1.455
C6=C7,1.340
C7-C8,1.481
C8-C9,1.552
C9-C10,1.543
C10-C11,1.543
C11-C8,1.552

angle,value (degrees)
O1-B2-O3,119.1
O1-B2-N4,120.9
O3-B2-N4,119.9
B2-N4-C5,119.5
N4-C5-C6,122.4
C5-C6-C7,121.7
C6-C7-C8,125.5
C7-C8-C9,118.4
C7-C8-C11,118.3
C9-C8-C11,87.4
C8-C9-C10,88.6
C9-C10-C11,88.0
C10-C11-C8,88.6